## Proton affinities, calculated (gas phase, 298.15 K, ±2 kJ/mol)

### O=C1CCC(Cl)CC1F

ion formed	atom	proton affinity (kJ/mol)
[OH+]=C1CCC(Cl)CC1F	O	819.9

### O=C1CCC(Cl)CC1S

ion formed	atom	proton affinity (kJ/mol)
[OH+]=C1CCC(Cl)CC1S	O	841.8